Isomers (computed, isolated molecules, 298.15 K)

C5H8N2O (±0.016 eV)

isomer	relative enthalpy (eV)
CC(=N)OCCC#N	0.000
COC(=N)CCC#N	0.157
CCOC(=N)CC#N	0.158
CC(=O)CNCC#N	0.227
CCC(=N)OCC#N	0.259
CC(=O)C1=NNCC1	0.551
C#CCC(=N)OCN	1.471
C1CC([C@H]2CO2)=NN1	1.996

C6H13N (±0.007 eV)

isomer	relative enthalpy (eV)
C[C@H]1C[C@@H]1N(C)C	0.000
C[C@H]1C[C@H]1N(C)C	0.027

C3H6ClP (±0.011 eV)

isomer	relative enthalpy (eV)
C=CC[P@H]Cl	0.000
P/C=C/CCl	0.768

C7H8N2O2 (±0.02 eV)

isomer	relative enthalpy (eV)
CCc1ccc(C(=O)O)nn1	0.000
C=Cc1coc(NC(C)=O)n1	0.044
NC(=O)c1coc(C2CC2)n1	0.111
CC(=O)Oc1ccc(C)nn1	0.375
COC(=O)c1ccc(C)nn1	0.577
COc1ccc(C(C)=O)nn1	0.894